Calculated positions (Å) and forces (eV/Å, ±0.009), a distorted molecule. Atoms in the order of the SMILES, hydrogens last

# NC[C@H](F)Cl

Energy above the relaxed shape: 1.426 eV

atom x y z Fx Fy Fz
N1 1.220 -0.057 -0.781 1.509 -5.177 -5.507
C2 0.579 0.461 0.251 -3.371 -0.336 4.199
C3 -0.818 -0.032 0.562 -0.540 -0.351 -1.742
F4 -0.841 -1.404 0.615 0.126 0.284 0.210
Cl5 -1.865 0.527 -0.665 -1.770 0.304 -2.890
H6 1.122 -1.161 -0.820 0.570 2.847 0.682
H7 0.734 0.125 -1.662 0.251 0.605 0.105
H8 0.559 1.495 0.312 0.215 1.979 -0.011
H9 0.919 0.047 1.128 2.404 -0.265 2.334
H10 -1.423 0.403 1.295 0.606 0.111 2.620

Bond to hydrogen, length, relaxed length, force on H away from its neighbour:
N1–H6 1.109 1.011 -2.908
N1–H7 1.022 1.011 -0.102
C2–H8 1.036 1.090 1.970
C2–H9 1.028 1.091 2.894
C3–H10 1.045 1.086 1.533